**Proton affinities of O=C(CO)CC1CCC1, calculated (gas phase, 298.15 K, from a machine-learned potential, ±2 kJ/mol)**

ion formed	atom	proton affinity (kJ/mol)
OCC(=[OH+])CC1CCC1	O	846